Calculated enthalpies of isomers of C6H10N2O3 (isolated molecules, 298.15 K, ±0.2 kcal/mol)

isomer	relative enthalpy (kcal/mol)
NCC/C=C/C(=O)C[N+](=O)[O-]	0.0
NCC/C=C\C(=O)C[N+](=O)[O-]	1.7